Conformers of CP(C)c1cnc(C(F)F)c(CC[C@@H](CO)[C@@H]2CO2)c1, calculated (isolated molecules, atoms numbered as in the SMILES, hydrogens last, ±0.4 kJ/mol)

| conformer | shape | ΔE (kJ/mol) |
| --- | --- | --- |
| 1 | C1-P2-C4-C5 14°; N6-C7-C8-F9 125°; C7-C11-C12-C13 -146°; C11-C12-C13-C14 58°; C12-C13-C14-C15 74° | 0.0 |
| 2 | C1-P2-C4-C5 11°; N6-C7-C8-F9 98°; C7-C11-C12-C13 65°; C11-C12-C13-C14 54°; C12-C13-C14-C15 55°; hydrogen bond O16-H···O19 2.09 Å | 0.6 |
| 3 | C1-P2-C4-C5 171°; N6-C7-C8-F9 124°; C7-C11-C12-C13 96°; C11-C12-C13-C14 179°; C12-C13-C14-C15 170° | 2.3 |
| 4 | C1-P2-C4-C5 48°; N6-C7-C8-F9 -116°; C7-C11-C12-C13 -144°; C11-C12-C13-C14 58°; C12-C13-C14-C15 54° | 4.8 |
| 5 | C1-P2-C4-C5 -143°; N6-C7-C8-F9 143°; C7-C11-C12-C13 -69°; C11-C12-C13-C14 -55°; C12-C13-C14-C15 176°; hydrogen bond O16-H···O19 2.02 Å | 4.8 |